## Computed proton affinities (gas phase, 298.15 K, from a machine-learned potential, ±2 kJ/mol)

### ON=Cc1ccn[nH]1

| ion formed | atom | proton affinity (kJ/mol) |
| --- | --- | --- |
| ON=Cc1cc[nH+][nH]1 | N | 897 |
| [OH2+]N=Cc1ccn[nH]1 | O | 727 |

### CC(=O)c1c[nH]c2cc(N)ccc12

| ion formed | atom | proton affinity (kJ/mol) |
| --- | --- | --- |
| CC(=[OH+])c1c[nH]c2cc(N)ccc12 | O | 935 |
| CC(=O)c1c[nH]c2cc([NH3+])ccc12 | N | 898 |